# Calculated reaction thermochemistry (isolated molecules, 298.15 K, ±0.03 eV)

reaction: reaction enthalpy (eV) | Gibbs energy of reaction (eV)
COC(=O)C=C(C)c1ccccc1 + bromine, BrBr = COC(=O)C(Br)C(C)(Br)c1ccccc1: -0.882 | -0.332